## Conformers (computed, isolated molecules, atoms numbered as in the SMILES, hydrogens last, machine-learned potential, ±0.004 eV)

### NC[C@@H]1C[C@@H]1[C@@H](O)c1ccnnc1NN

conformer: shape | relative energy (eV)
1: H16-N1-C2-C3 176°; N1-C2-C3-C4 153°; C4-C5-C6-O7 60°; C5-C6-O7-H25 -40°; C5-C6-C8-C9 -82°; hydrogen bond N14-H···N1 1.93 Å | 0.000
2: H16-N1-C2-C3 -177°; N1-C2-C3-C4 151°; C4-C5-C6-O7 46°; C5-C6-O7-H25 -25°; C5-C6-C8-C9 -95°; hydrogen bond N14-H···N1 1.95 Å | 0.008
3: H16-N1-C2-C3 166°; N1-C2-C3-C4 142°; C4-C5-C6-O7 59°; C5-C6-O7-H25 -178°; C5-C6-C8-C9 108°; hydrogen bond N14-H···O7 2.10 Å | 0.031
4: H16-N1-C2-C3 -62°; N1-C2-C3-C4 -82°; C4-C5-C6-O7 81°; C5-C6-O7-H25 61°; C5-C6-C8-C9 1°; hydrogen bond N14-H···O7 2.10 Å | 0.054
5: H16-N1-C2-C3 -62°; N1-C2-C3-C4 -84°; C4-C5-C6-O7 83°; C5-C6-O7-H25 -175°; C5-C6-C8-C9 109°; hydrogen bond N14-H···O7 2.11 Å | 0.060

### NC[C@@H]1C[C@H]1[C@@H](O)c1ccnnc1NN

1: H16-N1-C2-C3 62°; N1-C2-C3-C4 150°; C4-C5-C6-O7 147°; C5-C6-O7-H25 -45°; C5-C6-C8-C9 106°; hydrogen bond N14-H···O7 2.08 Å | 0.000
2: H16-N1-C2-C3 65°; N1-C2-C3-C4 153°; C4-C5-C6-O7 151°; C5-C6-O7-H25 67°; C5-C6-C8-C9 -1°; hydrogen bond N14-H···O7 2.11 Å | 0.018
3: H16-N1-C2-C3 -161°; N1-C2-C3-C4 40°; C4-C5-C6-O7 146°; C5-C6-O7-H25 -46°; C5-C6-C8-C9 106°; hydrogen bond N14-H···O7 2.07 Å | 0.027
4: H16-N1-C2-C3 -57°; N1-C2-C3-C4 159°; C4-C5-C6-O7 152°; C5-C6-O7-H25 68°; C5-C6-C8-C9 -1°; hydrogen bond N14-H···O7 2.11 Å | 0.029
5: H16-N1-C2-C3 -179°; N1-C2-C3-C4 -86°; C4-C5-C6-O7 51°; C5-C6-O7-H25 -168°; C5-C6-C8-C9 109°; hydrogen bond N14-H···O7 2.17 Å | 0.073